Bond strengths of NCOC(=O)C(N)Cc1ccccc1, calculated (gas phase, 298.15 K, some bonds left out, ±0.6 kcal/mol):

bond: radicals formed | bond dissociation enthalpy (kcal/mol)
- C-C: N[CH]C(=O)OCN + [CH2]c1ccccc1 | 58.0
- C-H: NCOC(=O)[C](N)Cc1ccccc1 + [H] | 79.5
- C-N: NCOC(=O)[CH]Cc1ccccc1 + [NH2] | 79.6
- C-C: NCO[C]=O + N[CH]Cc1ccccc1 | 85.2
- C-H: NCOC(=O)C(N)[CH]c1ccccc1 + [H] | 90.1
- C-N: [NH2] + [CH2]OC(=O)C(N)Cc1ccccc1 | 91.2
- C-H: N[CH]OC(=O)C(N)Cc1ccccc1 + [H] | 97.5
- C-O: NC[O] + NC([C]=O)Cc1ccccc1 | 98.6
- N-H: [NH]C(Cc1ccccc1)C(=O)OCN + [H] | 100.3
- N-H: [NH]COC(=O)C(N)Cc1ccccc1 + [H] | 103.1
- C-C: [CH2]C(N)C(=O)OCN + [c]1ccccc1 | 104.2
- C-H: NCOC(=O)C(N)Cc1c[c]ccc1 + [H] | 111.7
- C-H: NCOC(=O)C(N)Cc1[c]cccc1 + [H] | 112.7
- C-H: NCOC(=O)C(N)Cc1cc[c]cc1 + [H] | 112.9